# Isomers, computed (isolated molecules, 298.15 K, ±1.3 kJ/mol)

## C11H10FNO2

| isomer | ΔH relative to the lowest isomer listed (kJ/mol) |
| --- | --- |
| C=CCC(=O)O/N=C/c1ccc(F)cc1 | 0 |
| C=CCC(=O)O/N=C\c1ccc(F)cc1 | 9 |

## C16H28F2N2O2SSi

| isomer | ΔH relative to the lowest isomer listed (kJ/mol) |
| --- | --- |
| C[Si](C)(C)[C@@H]1[C@@H]2CCCCC[C@]2(F)[C@@H](F)[C@@H](C#N)[C@]1(N)S(C)(=O)=O | 0 |
| C[Si](C)(C)[C@@H]1[C@H]2CCCCC[C@@]2(F)[C@@H](F)[C@H](C#N)[C@@]1(N)S(C)(=O)=O | 11 |
| C[Si](C)(C)[C@@H]1[C@H]2CCCCC[C@@]2(F)[C@@H](F)[C@H](C#N)[C@]1(N)S(C)(=O)=O | 20 |
| C[Si](C)(C)[C@@H]1[C@@H]2CCCCC[C@@]2(F)[C@H](F)[C@H](C#N)[C@]1(N)S(C)(=O)=O | 28 |

## C14H22N4S2

| isomer | ΔH relative to the lowest isomer listed (kJ/mol) |
| --- | --- |
| C(=N\CNc1nncs1)/[C@@]12CCCCC[C@H]1CCSC2 | 0 |
| C(=N\CNc1nncs1)/[C@@]12CCCCC[C@@H]1CCSC2 | 2 |
| C(=N/CNc1nncs1)/[C@@]12CCCCC[C@H]1CCSC2 | 34 |
| C(=N/CNc1nncs1)/[C@@]12CCCCC[C@@H]1CCSC2 | 41 |